# Computed electron affinities of radicals (isolated molecules, 298.15 K, ±2 kJ/mol)

radical: anion; electron affinity (kJ/mol)
- [NH]C(=O)CC(O)CCO: [NH-]C(=O)CC(O)CCO; 346
- NC(=O)[CH]C(O)CCO: NC(=O)[CH-]C(O)CCO; 208
- NC(=O)CC([O])CCO: NC(=O)CC([O-])CCO; 285
- [CH2]C(=O)Nc1nc(-c2ccccc2)cs1: [CH2-]C(=O)Nc1nc(-c2ccccc2)cs1; 227
- CC(=O)[N]c1nc(-c2ccccc2)cs1: CC(=O)[N-]c1nc(-c2ccccc2)cs1; 300
- [NH]C(=O)COC(=O)CC=O: [NH-]C(=O)COC(=O)CC=O; 333
- NC(=O)[CH]OC(=O)CC=O: NC(=O)[CH-]OC(=O)CC=O; 185
- NC(=O)COC(=O)[CH]C=O: NC(=O)COC(=O)[CH-]C=O; 332
- CN(C)C1CCC(C[NH])CC1Cc1ccccc1: CN(C)C1CCC(C[NH-])CC1Cc1ccccc1; 83